Computed conformers (gas phase, atoms numbered as in the SMILES, hydrogens last, ±0.004 eV)

CC(=O)N[C@H]1CCCCCS[C@]1(C)C#Cc1c[nH]c(C(F)F)n1:

conformer,shape,relative energy (eV)
1,C1-C2-N4-C5 171°; C2-N4-C5-C6 128°; N18-C19-C20-F21 65°,0.000
2,C1-C2-N4-C5 180°; C2-N4-C5-C6 121°; N18-C19-C20-F21 -45°,0.048
3,C1-C2-N4-C5 178°; C2-N4-C5-C6 122°; N18-C19-C20-F21 -56°,0.051
4,C1-C2-N4-C5 164°; C2-N4-C5-C6 127°; N18-C19-C20-F21 -48°,0.073
5,C1-C2-N4-C5 173°; C2-N4-C5-C6 128°; N18-C19-C20-F21 59°,0.078

CC(=O)N[C@H]1CCCCN(C(=O)Nc2cncnc2C(=O)O)CC1:

conformer,shape,relative energy (eV)
1,C1-C2-N4-C5 -176°; C2-N4-C5-C6 79°; C9-N10-C11-O12 0°; N10-C11-N13-C14 180°; C11-N13-C14-C15 -7°; hydrogen bond N13-H···O21 1.85 Å; hydrogen bond O22-H···N18 1.94 Å,0.000
2,C1-C2-N4-C5 179°; C2-N4-C5-C6 -67°; C9-N10-C11-O12 -178°; N10-C11-N13-C14 -180°; C11-N13-C14-C15 -8°; hydrogen bond N13-H···O21 1.86 Å; hydrogen bond O22-H···N18 1.94 Å,0.021
3,C1-C2-N4-C5 -9°; C2-N4-C5-C6 156°; C9-N10-C11-O12 -10°; N10-C11-N13-C14 -179°; C11-N13-C14-C15 -11°; hydrogen bond N13-H···O21 1.84 Å; hydrogen bond O22-H···N18 1.94 Å,0.039
4,C1-C2-N4-C5 -180°; C2-N4-C5-C6 161°; C9-N10-C11-O12 -9°; N10-C11-N13-C14 -180°; C11-N13-C14-C15 -13°; hydrogen bond N13-H···O21 1.83 Å,0.079
5,C1-C2-N4-C5 4°; C2-N4-C5-C6 -61°; C9-N10-C11-O12 2°; N10-C11-N13-C14 179°; C11-N13-C14-C15 -1°; hydrogen bond N13-H···O21 1.84 Å; hydrogen bond O22-H···N18 1.94 Å,0.196

CC(=O)N[C@H]1CCCCNC1:

conformer,shape,relative energy (eV)
1,C1-C2-N4-C5 177°; C2-N4-C5-C6 158°,0.000
2,C1-C2-N4-C5 178°; C2-N4-C5-C6 157°,0.033
3,C1-C2-N4-C5 179°; C2-N4-C5-C6 160°,0.064
4,C1-C2-N4-C5 177°; C2-N4-C5-C6 -59°,0.067
5,C1-C2-N4-C5 -10°; C2-N4-C5-C6 146°,0.102

CC(=O)N[C@H]1CCCCOC1:

conformer,shape,relative energy (eV)
1,C1-C2-N4-C5 174°; C2-N4-C5-C6 155°,0.000
2,C1-C2-N4-C5 178°; C2-N4-C5-C6 155°,0.036
3,C1-C2-N4-C5 177°; C2-N4-C5-C6 -68°,0.062
4,C1-C2-N4-C5 176°; C2-N4-C5-C6 155°,0.064
5,C1-C2-N4-C5 180°; C2-N4-C5-C6 158°,0.073